Vibrations of COC[C@H](Cc1ccc(F)cc1)C(=O)O, C11H13FO3, calculated (gas phase, harmonic)

Harmonic vibrations (cm^-1): 14, 32, 58, 76, 102, 126, 150, 174, 205, 249, 322, 334, 369, 382, 413, 424, 430, 494, 507, 558, 614, 644, 647, 719, 735, 771, 825, 837, 850, 864, 920, 966, 980, 987, 1017, 1037, 1068, 1109, 1130, 1168, 1178, 1186, 1194, 1225, 1232, 1240, 1259, 1264, 1299, 1321, 1332, 1345, 1371, 1390, 1437, 1452, 1482, 1490, 1500, 1513, 1528, 1552, 1642, 1659, 1809, 2996, 3006, 3036, 3052, 3058, 3079, 3131, 3142, 3184, 3194, 3214, 3215, 3762
Zero-point energy: 593.8 kJ/mol
Entropy at 298.15 K (vibrations below 60 cm^-1 counted as 60): 503.3 J/(mol K)
Rotational constants (GHz): 0.772, 0.418, 0.316